Conformers, computed (isolated molecules, atoms numbered as in the SMILES, hydrogens last, ±0.1 kcal/mol)

C[C@@H]1CN(P(C)C)C[C@@H]1C(C)(C)C

| conformer | shape | energy above the lowest (kcal/mol) |
| --- | --- | --- |
| 1 | C3-N4-P5-C6 -110°; C8-C9-C10-C11 -171° | 0.00 |
| 2 | C3-N4-P5-C6 -57°; C8-C9-C10-C11 -50° | 0.21 |
| 3 | C3-N4-P5-C6 -51°; C8-C9-C10-C11 170° | 1.99 |
| 4 | C3-N4-P5-C6 -166°; C8-C9-C10-C11 -55° | 2.30 |
| 5 | C3-N4-P5-C6 172°; C8-C9-C10-C11 -171° | 2.75 |

C[C@@H]1CN(P(C)C)C[C@H]1C(C)(C)C

| conformer | shape | energy above the lowest (kcal/mol) |
| --- | --- | --- |
| 1 | C3-N4-P5-C6 163°; C8-C9-C10-C11 54° | 0.00 |
| 2 | C3-N4-P5-C6 -43°; C8-C9-C10-C11 175° | 0.12 |
| 3 | C3-N4-P5-C6 92°; C8-C9-C10-C11 -57° | 0.16 |
| 4 | C3-N4-P5-C6 -61°; C8-C9-C10-C11 -57° | 0.18 |
| 5 | C3-N4-P5-C6 153°; C8-C9-C10-C11 63° | 1.31 |

Cc1cc(C(=O)c2nc(NN)c(C(F)F)nc2NN)no1

| conformer | shape | energy above the lowest (kcal/mol) |
| --- | --- | --- |
| 1 | C3-C4-C5-O6 -19°; C4-C5-C7-N8 -8°; N8-C9-N10-N11 -10°; C9-N10-N11-H27 81°; C9-C12-C13-F14 -52°; hydrogen bond N18-H···O6 1.94 Å | 0.00 |
| 2 | C3-C4-C5-O6 17°; C4-C5-C7-N8 6°; N8-C9-N10-N11 -8°; C9-N10-N11-H27 91°; C9-C12-C13-F14 -62°; hydrogen bond N18-H···O6 1.95 Å | 0.61 |
| 3 | C3-C4-C5-O6 -139°; C4-C5-C7-N8 5°; N8-C9-N10-N11 14°; C9-N10-N11-H27 -87°; C9-C12-C13-F14 52°; hydrogen bond N18-H···O6 1.94 Å | 1.14 |